## Calculated geometry (isolated molecules, Å, at the energy minimum)

42
C15H21N3O2S
C -1.5360 3.5886 0.1402
H -1.0795 -3.9945 0.7944
H -1.5995 6.1603 -2.4424
H -2.0122 -2.2252 -1.4518
C -1.3304 2.2649 0.6024
C 2.2663 -1.7471 0.0808
H -0.9090 -0.0507 1.2747
N -1.5106 1.9421 1.8785
C 2.6072 0.0694 -1.3900
C -1.6996 5.7913 -1.4236
H 2.0018 -5.0969 -0.2337
C 0.6085 -3.3995 -0.3942
H 3.4141 -3.1879 1.2765
C -2.0962 4.1951 2.2701
H -2.7141 5.9453 -1.0704
H -2.2640 -2.0340 0.2707
S -1.3052 4.0371 -1.5343
N -1.9188 4.5408 0.9967
H 0.5543 -2.1179 1.2940
H 0.8422 -3.3046 -1.4608
H -1.2686 -4.4303 -0.9008
C 0.7706 -2.0199 0.2188
C -0.9051 1.1620 -0.3204
C -1.8949 2.9010 2.7202
N -0.7075 -0.0226 0.2868
H 3.2947 0.5463 -0.6847
C -0.3547 -1.2310 -0.4234
O -0.7491 1.3682 -1.5170
H 2.9396 0.2735 -2.4039
H -2.4089 4.9792 2.9469
H 1.6102 0.4932 -1.2584
H 2.6342 -1.0084 0.7994
C 1.7193 -4.1821 0.2840
H -0.0751 -0.9289 -1.4307
H 1.4077 -4.4537 1.2955
H 3.6027 -3.3329 -0.4644
C -1.5152 -2.2741 -0.4842
O 2.6266 -1.3363 -1.2264
H -1.0054 6.3110 -0.7705
C -0.8792 -3.6679 -0.2286
H -2.0411 2.6288 3.7556
C 2.8796 -3.1516 0.3286
SMILES: CO[C@@H]1CC[C@H]2CC[C@@H](NC(=O)c3nccnc3SC)[C@@H]21

51
C20H27NO3
C 0.2712 2.8367 0.7376
C 1.0243 -4.1807 1.3783
C -1.9055 2.2465 2.0682
H 0.4292 0.5019 1.8157
H 2.8804 1.9473 2.5472
H 1.6936 3.1764 3.0174
H 3.3353 -2.3339 -2.2660
H -1.3087 4.1522 1.2810
C 2.2456 -2.3895 -2.2521
H 2.7134 3.4317 1.5829
C -2.4771 0.6061 -1.0451
C 2.1765 2.6843 2.1719
H 0.8014 3.7335 0.3969
H -1.5302 1.4568 2.7118
H -2.7222 2.7536 2.5851
H 0.7329 -4.6951 2.2851
C -0.6719 -0.2919 0.4367
H -1.3599 -2.3206 -1.6201
H -0.7343 2.8268 -1.1515
C -3.3789 0.7103 0.2206
C 2.1838 -4.2265 -0.5639
O 1.2489 1.9918 1.3598
H -2.7256 1.3870 -1.7642
H -0.3305 3.6521 2.6366
H -0.1407 0.1125 -2.2733
H 2.3019 -0.2190 -2.2753
C 1.6485 -1.0260 -2.6117
H 1.5506 -0.9423 -3.6923
C 0.5641 -2.8968 1.1308
N 1.8323 -4.8552 0.5538
C 0.4908 -0.8381 -0.4182
H -1.4731 -1.0336 0.4589
H 1.9664 -3.1137 -3.0195
O -0.7113 -2.3445 -3.5168
C -0.6725 -1.9197 -2.3873
H -0.0661 -2.4056 1.8543
O -0.2451 -0.1942 1.7837
C -0.2373 2.0928 -0.5117
H 0.6375 1.7326 -1.0542
C 0.9503 -2.2378 -0.0391
H -4.3993 1.0616 0.0872
C 1.7871 -2.9354 -0.9194
H -2.4386 -0.3518 -1.5572
H -3.3874 -0.2186 0.7873
C -2.3383 1.7227 0.7205
C -1.2653 1.0234 -0.1415
H -2.5754 2.6230 0.1358
H 2.8266 -4.7819 -1.2392
H 1.3287 -0.1621 -0.2153
C 0.2902 -0.8345 -1.9419
C -0.8165 3.2854 1.7316
SMILES: CO[C@@H]1CC[C@@H]2CC[C@@]2([C@H](O)[C@H]2c3ccncc3CC[C@H]2C=O)C1

51
C20H27NO3
H 1.8079 -2.0205 3.9624
C -0.3721 2.2868 1.6467
C 1.0904 -0.4658 -2.4161
C 0.8291 -1.9348 4.4449
H 1.4876 2.1275 2.6731
H -0.9467 0.9541 4.1082
O -2.3001 0.0553 -3.7252
O -0.1551 -1.5251 3.5237
H -1.9484 2.2289 -0.4829
C 1.9256 0.5551 -2.8567
H -1.7052 -2.8364 -1.5219
H 3.2922 1.1614 -4.4007
H -0.7820 -1.1475 1.1071
H 2.0316 1.4855 -2.3138
H -1.3126 1.3307 -2.5431
H -0.0664 -3.4484 -3.5294
C 0.2013 -0.4302 -1.1945
C 2.6295 0.3825 -4.0458
H -1.9329 -0.6321 -0.8932
C -0.6339 1.0069 0.7961
H -2.0018 -2.1553 -3.1135
H -2.2424 3.5569 1.5944
H 0.5296 -2.9104 4.8177
C -1.2211 -0.7399 -1.7155
C -1.8964 2.5294 1.6783
H 1.6305 -2.5378 -5.0341
C 1.7114 -1.6678 -4.3925
H 0.0881 3.0372 0.9993
C 0.9777 -1.6095 -3.2144
H 1.1998 -0.4117 2.4412
C -1.6379 0.2951 -2.7464
C 0.3684 0.8242 -0.3380
H -2.3649 2.0682 2.5468
C -1.3026 -2.1652 -2.2793
H 0.2711 3.0480 3.5466
O 1.6593 0.8002 0.2762
C 0.1797 -0.3293 2.8340
C 0.0670 -2.7033 -2.7464
H 0.5500 -3.2127 -1.9079
H 2.3165 0.6011 -0.3955
H 0.4892 -1.2703 -0.5538
C 0.0747 0.9032 3.7205
C -0.8160 -0.2264 1.6909
C 0.4269 2.1599 2.9294
C -2.0097 1.6324 0.4280
H 0.2928 1.7183 -0.9708
N 2.5365 -0.7038 -4.8115
H 0.7416 0.8194 4.5788
H -2.8647 0.9610 0.3588
H -1.8080 -0.1962 2.1497
H 0.9150 -1.2483 5.2902
SMILES: CO[C@@H]1CC[C@@H]2CC[C@]2([C@@H](O)[C@@H]2c3ccncc3CC[C@@H]2C=O)C1